Calculated positions (Å), relaxed molecules. Atoms in the order of the SMILES, hydrogens last

C=C/C=C(/CCO)C(=O)C1CC1

Double bonds: C1=C2, C3=C4, C8=O9

Angles: C1–C2–C3 122°, C2–C3–C4 128°, C3–C4–C5 121°, C3–C4–C8 122°, C5–C4–C8 117°, C4–C5–C6 115°, C5–C6–O7 114°, C4–C8–O9 120°, C4–C8–C10 119°, O9–C8–C10 120°, C8–C10–C11 116°, C8–C10–C12 117°, C11–C10–C12 59°, C10–C11–C12 61°, C10–C12–C11 61°

| atom | x (Å) | y (Å) | z (Å) |
| --- | --- | --- | --- |
| C1 | -2.492 | 0.025 | -2.575 |
| C2 | -1.586 | 0.202 | -1.606 |
| C3 | -0.860 | -0.909 | -1.013 |
| C4 | 0.081 | -0.860 | -0.049 |
| C5 | 0.617 | -2.131 | 0.565 |
| C6 | -0.134 | -2.600 | 1.816 |
| O7 | 0.199 | -1.892 | 2.984 |
| C8 | 0.564 | 0.428 | 0.527 |
| O9 | 0.698 | 0.550 | 1.737 |
| C10 | 0.933 | 1.536 | -0.384 |
| C11 | 1.991 | 2.494 | 0.122 |
| C12 | 0.578 | 2.941 | 0.071 |
| H13 | -3.036 | 0.860 | -2.994 |
| H14 | -2.711 | -0.961 | -2.964 |
| H15 | -1.403 | 1.200 | -1.229 |
| H16 | -1.161 | -1.894 | -1.360 |
| H17 | 0.539 | -2.919 | -0.186 |
| H18 | 1.671 | -2.019 | 0.822 |
| H19 | -1.211 | -2.554 | 1.617 |
| H20 | 0.126 | -3.643 | 2.003 |
| H21 | 0.288 | -0.958 | 2.748 |
| H22 | 0.907 | 1.330 | -1.441 |
| H23 | 2.399 | 2.259 | 1.093 |
| H24 | 2.679 | 2.878 | -0.614 |
| H25 | 0.046 | 3.003 | 1.009 |
| H26 | 0.279 | 3.636 | -0.698 |

CC(=O)O/C=C/C=C\P(C)C

Double bonds: C2=O3, C5=C6, C7=C8

Angles: C1–C2–O3 126°, C1–C2–O4 110°, O3–C2–O4 124°, C2–O4–C5 117°, O4–C5–C6 120°, C5–C6–C7 121°, C6–C7–C8 126°, C7–C8–P9 125°, C8–P9–C10 99°, C8–P9–C11 98°, C10–P9–C11 99°

| atom | x (Å) | y (Å) | z (Å) |
| --- | --- | --- | --- |
| C1 | -4.417 | 2.472 | -1.313 |
| C2 | -3.403 | 2.434 | -0.213 |
| O3 | -3.415 | 3.094 | 0.789 |
| O4 | -2.428 | 1.528 | -0.509 |
| C5 | -1.398 | 1.397 | 0.395 |
| C6 | -0.446 | 0.488 | 0.179 |
| C7 | 0.656 | 0.330 | 1.107 |
| C8 | 1.666 | -0.551 | 0.983 |
| P9 | 1.854 | -1.732 | -0.383 |
| C10 | 3.604 | -1.370 | -0.817 |
| C11 | 2.130 | -3.255 | 0.613 |
| H12 | -4.779 | 1.467 | -1.515 |
| H13 | -5.236 | 3.121 | -1.025 |
| H14 | -3.946 | 2.843 | -2.220 |
| H15 | -1.439 | 2.066 | 1.242 |
| H16 | -0.493 | -0.144 | -0.698 |
| H17 | 0.646 | 0.989 | 1.969 |
| H18 | 2.429 | -0.562 | 1.759 |
| H19 | 3.968 | -2.135 | -1.503 |
| H20 | 4.246 | -1.353 | 0.066 |
| H21 | 3.663 | -0.407 | -1.320 |
| H22 | 2.464 | -4.056 | -0.047 |
| H23 | 2.879 | -3.100 | 1.390 |
| H24 | 1.194 | -3.561 | 1.076 |

C=CO[C@@H](/C=C/[C@@H]1CO1)c1cccs1

Double bonds: C1=C2, C5=C6
Aromatic bonds: C10:C11, C10:S14, C11:C12, C12:C13, C13:S14

Angles: C1–C2–O3 128°, C2–O3–C4 117°, O3–C4–C5 108°, O3–C4–C10 112°, C5–C4–C10 111°, C4–C5–C6 125°, C5–C6–C7 123°, C6–C7–C8 122°, C6–C7–O9 117°, C8–C7–O9 59°, C7–C8–O9 59°, C7–O9–C8 62°, C4–C10–C11 128°, C4–C10–S14 121°, C11–C10–S14 111°, C10–C11–C12 113°, C11–C12–C13 112°, C12–C13–S14 112°, C10–S14–C13 92°

| atom | x (Å) | y (Å) | z (Å) |
| --- | --- | --- | --- |
| C1 | -2.946 | -1.045 | 1.323 |
| C2 | -2.786 | -0.009 | 0.500 |
| O3 | -1.660 | 0.389 | -0.146 |
| C4 | -0.493 | -0.399 | 0.034 |
| C5 | 0.495 | -0.024 | -1.032 |
| C6 | 0.313 | 0.940 | -1.931 |
| C7 | 1.327 | 1.282 | -2.950 |
| C8 | 1.570 | 0.420 | -4.112 |
| O9 | 2.485 | 0.454 | -3.015 |
| C10 | 0.104 | -0.212 | 1.401 |
| C11 | 0.634 | -1.164 | 2.224 |
| C12 | 1.175 | -0.618 | 3.421 |
| C13 | 1.038 | 0.739 | 3.475 |
| S14 | 0.265 | 1.359 | 2.078 |
| H15 | -2.148 | -1.704 | 1.620 |
| H16 | -3.928 | -1.215 | 1.734 |
| H17 | -3.602 | 0.654 | 0.252 |
| H18 | -0.752 | -1.459 | -0.076 |
| H19 | 1.423 | -0.582 | -1.022 |
| H20 | -0.601 | 1.520 | -1.935 |
| H21 | 1.539 | 2.340 | -3.067 |
| H22 | 1.946 | 0.848 | -5.033 |
| H23 | 1.000 | -0.497 | -4.198 |
| H24 | 0.634 | -2.218 | 1.983 |
| H25 | 1.632 | -1.202 | 4.205 |
| H26 | 1.337 | 1.406 | 4.265 |

CC(=O)CC1=C[C@@H](C=O)C1

Double bonds: C2=O3, C5=C6, C8=O9

Angles: C1–C2–O3 122°, C1–C2–C4 116°, O3–C2–C4 122°, C2–C4–C5 113°, C4–C5–C6 134°, C4–C5–C10 132°, C6–C5–C10 94°, C5–C6–C7 94°, C6–C7–C8 113°, C6–C7–C10 85°, C8–C7–C10 112°, C7–C8–O9 125°, C5–C10–C7 86°

| atom | x (Å) | y (Å) | z (Å) |
| --- | --- | --- | --- |
| C1 | 1.488 | -2.958 | 0.812 |
| C2 | 1.109 | -1.561 | 0.396 |
| O3 | 1.926 | -0.678 | 0.281 |
| C4 | -0.374 | -1.327 | 0.137 |
| C5 | -0.697 | 0.087 | -0.173 |
| C6 | -1.432 | 1.032 | 0.431 |
| C7 | -1.090 | 2.112 | -0.581 |
| C8 | -0.209 | 3.184 | -0.015 |
| O9 | -0.440 | 4.368 | -0.071 |
| C10 | -0.273 | 0.989 | -1.310 |
| H11 | 1.069 | -3.691 | 0.124 |
| H12 | 1.072 | -3.165 | 1.798 |
| H13 | 2.570 | -3.050 | 0.848 |
| H14 | -0.662 | -1.984 | -0.690 |
| H15 | -0.935 | -1.672 | 1.009 |
| H16 | -2.030 | 1.054 | 1.331 |
| H17 | -1.912 | 2.556 | -1.139 |
| H18 | 0.702 | 2.804 | 0.489 |
| H19 | 0.798 | 1.169 | -1.390 |
| H20 | -0.678 | 0.734 | -2.288 |

C=C(C)/C=C(/C)C#N

Double bonds: C1=C2, C4=C5
Triple bond: C7#N8

Angles: C1–C2–C3 121°, C1–C2–C4 117°, C3–C2–C4 122°, C2–C4–C5 130°, C4–C5–C6 122°, C4–C5–C7 124°, C6–C5–C7 114°, C5–C7–N8 175°

| atom | x (Å) | y (Å) | z (Å) |
| --- | --- | --- | --- |
| C1 | 2.094 | 0.748 | -1.231 |
| C2 | 1.123 | -0.003 | -0.684 |
| C3 | 1.146 | -1.499 | -0.790 |
| C4 | 0.049 | 0.697 | 0.014 |
| C5 | -1.038 | 0.210 | 0.647 |
| C6 | -2.047 | 1.105 | 1.313 |
| C7 | -1.338 | -1.189 | 0.749 |
| N8 | -1.665 | -2.293 | 0.885 |
| H9 | 2.077 | 1.827 | -1.156 |
| H10 | 2.919 | 0.296 | -1.763 |
| H11 | 0.258 | -1.875 | -1.295 |
| H12 | 2.022 | -1.816 | -1.349 |
| H13 | 1.172 | -1.966 | 0.193 |
| H14 | 0.144 | 1.777 | 0.019 |
| H15 | -2.126 | 0.873 | 2.374 |
| H16 | -3.034 | 0.963 | 0.873 |
| H17 | -1.758 | 2.147 | 1.200 |

OC[C@@H](Cl)CCl

Angles: O1–C2–C3 112°, C2–C3–Cl4 109°, C2–C3–C5 114°, Cl4–C3–C5 107°, C3–C5–Cl6 110°

| atom | x (Å) | y (Å) | z (Å) |
| --- | --- | --- | --- |
| O1 | 0.159 | 1.414 | -1.200 |
| C2 | -0.818 | 0.741 | -0.441 |
| C3 | -0.331 | -0.602 | 0.073 |
| Cl4 | 0.032 | -1.657 | -1.337 |
| C5 | 0.935 | -0.518 | 0.899 |
| Cl6 | 0.593 | 0.323 | 2.435 |
| H7 | 0.328 | 0.889 | -1.988 |
| H8 | -1.738 | 0.590 | -1.010 |
| H9 | -1.039 | 1.377 | 0.414 |
| H10 | -1.120 | -1.100 | 0.632 |
| H11 | 1.304 | -1.507 | 1.147 |
| H12 | 1.696 | 0.051 | 0.374 |

COC(=O)c1cc(C(F)(F)F)no1

Double bond: C3=O4
Aromatic bonds: C5:C6, C5:O13, C6:C7, C7:N12, N12:O13

Angles: C1–O2–C3 114°, O2–C3–O4 126°, O2–C3–C5 112°, O4–C3–C5 122°, C3–C5–C6 130°, C3–C5–O13 120°, C6–C5–O13 111°, C5–C6–C7 103°, C6–C7–C8 128°, C6–C7–N12 113°, C8–C7–N12 119°, C7–C8–F9 110°, C7–C8–F10 112°, C7–C8–F11 112°, F9–C8–F10 108°, F9–C8–F11 108°, F10–C8–F11 108°, C7–N12–O13 106°, C5–O13–N12 109°

| atom | x (Å) | y (Å) | z (Å) |
| --- | --- | --- | --- |
| C1 | 3.562 | 0.444 | -1.028 |
| O2 | 2.245 | -0.113 | -0.889 |
| C3 | 1.419 | 0.620 | -0.151 |
| O4 | 1.687 | 1.666 | 0.380 |
| C5 | 0.081 | 0.001 | -0.036 |
| C6 | -1.021 | 0.434 | 0.627 |
| C7 | -1.960 | -0.586 | 0.360 |
| C8 | -3.382 | -0.683 | 0.827 |
| F9 | -3.692 | 0.391 | 1.558 |
| F10 | -3.578 | -1.761 | 1.582 |
| F11 | -4.232 | -0.741 | -0.194 |
| N12 | -1.466 | -1.539 | -0.392 |
| O13 | -0.167 | -1.170 | -0.648 |
| H14 | 4.106 | -0.259 | -1.646 |
| H15 | 4.028 | 0.547 | -0.052 |
| H16 | 3.505 | 1.419 | -1.505 |
| H17 | -1.135 | 1.331 | 1.206 |

C=C(CO/C=C\CC(=O)O)S(C)(=O)=O

Double bonds: C1=C2, C5=C6, C8=O9, S11=O13, S11=O14

Angles: C1–C2–C3 125°, C1–C2–S11 118°, C3–C2–S11 117°, C2–C3–O4 112°, C3–O4–C5 114°, O4–C5–C6 122°, C5–C6–C7 124°, C6–C7–C8 113°, C7–C8–O9 126°, C7–C8–O10 111°, O9–C8–O10 123°, C2–S11–C12 105°, C2–S11–O13 108°, C2–S11–O14 106°, C12–S11–O13 108°, C12–S11–O14 108°, O13–S11–O14 120°

| atom | x (Å) | y (Å) | z (Å) |
| --- | --- | --- | --- |
| C1 | 1.678 | -2.095 | 1.793 |
| C2 | 1.561 | -0.819 | 1.432 |
| C3 | 0.723 | 0.196 | 2.151 |
| O4 | -0.353 | 0.679 | 1.348 |
| C5 | -1.304 | -0.259 | 1.072 |
| C6 | -2.217 | -0.081 | 0.120 |
| C7 | -2.291 | 1.131 | -0.748 |
| C8 | -2.001 | 0.832 | -2.197 |
| O9 | -1.570 | -0.201 | -2.637 |
| O10 | -2.272 | 1.898 | -2.977 |
| S11 | 2.554 | -0.245 | 0.074 |
| C12 | 1.398 | 0.098 | -1.209 |
| O13 | 3.385 | -1.331 | -0.355 |
| O14 | 3.140 | 0.996 | 0.496 |
| H15 | 1.141 | -2.474 | 2.652 |
| H16 | 2.326 | -2.765 | 1.246 |
| H17 | 1.317 | 1.072 | 2.395 |
| H18 | 0.332 | -0.247 | 3.071 |
| H19 | -1.282 | -1.153 | 1.684 |
| H20 | -2.941 | -0.869 | -0.026 |
| H21 | -1.576 | 1.887 | -0.423 |
| H22 | -3.274 | 1.601 | -0.700 |
| H23 | -2.046 | 1.640 | -3.879 |
| H24 | 0.764 | 0.920 | -0.890 |
| H25 | 0.809 | -0.789 | -1.425 |
| H26 | 1.999 | 0.381 | -2.070 |